Calculated positions (Å) and forces (kcal/mol/Å, ±0.2), one bond to hydrogen stretched or pressed. Atoms in the order of the SMILES, hydrogens last

| molecule | bond | relaxed length (Å) | length (Å) | force on H, away from its neighbour (kcal/mol/Å) | energy above the relaxed shape (kcal/mol) |
| --- | --- | --- | --- | --- | --- |
| C=C[C@H](CF)N/C=C\S(C)(=O)=O | C7–H20 | 1.084 | 0.955 | 151.8 | 8.6 |
| NC[C@H]1CCC=C[C@H]1C1CCC1 | C10–H26 | 1.091 | 1.200 | -59.6 | 3.6 |
| C#CC/C=C\C(=O)CC(N)=O | C8–H18 | 1.095 | 1.008 | 83.5 | 3.3 |
| CC(=O)NC1=C[C@H](CO)C1 | C8–H17 | 1.095 | 1.205 | -57.5 | 3.5 |

C=C[C@H](CF)N/C=C\S(C)(=O)=O

{"atoms": ["C", "C", "C", "C", "F", "N", "C", "C", "S", "C", "O", "O", "H", "H", "H", "H", "H", "H", "H", "H", "H", "H", "H", "H"],
 "positions": [[3.125, 1.727, -0.743], [2.187, 1.308, 0.104], [0.728, 1.611, -0.058], [0.287, 2.524, 1.069], [-1.07, 2.772, 0.959], [-0.077, 0.402, 0.006], [0.208, -0.659, -0.786], [-0.578, -1.722, -1.077], [-2.2, -1.901, -0.514], [-2.074, -2.949, 0.905], [-2.959, -2.613, -1.499], [-2.663, -0.619, -0.039], [2.869, 2.295, -1.627], [4.171, 1.515, -0.573], [2.454, 0.727, 0.98], [0.57, 2.139, -1.005], [0.463, 2.052, 2.036], [0.814, 3.474, 1.013], [-1.056, 0.521, 0.238], [1.087, -0.649, -1.159], [-0.215, -2.515, -1.71], [-3.087, -3.079, 1.28], [-1.449, -2.46, 1.648], [-1.655, -3.904, 0.603]],
 "forces": [[0.2, -0.5, 0.4], [0.1, 0.0, -0.7], [-0.1, -0.4, -0.1], [0.1, -0.2, -0.3], [-0.2, 0.1, 0.0], [-3.4, 0.5, 1.7], [-134.0, -1.4, 57.0], [-2.3, 0.5, 1.5], [-0.4, -0.7, -0.2], [0.0, 0.2, 0.3], [0.0, 0.1, 0.0], [0.1, -0.2, -0.2], [-0.1, 0.1, 0.0], [-0.3, 0.0, -0.1], [0.2, 0.0, 0.1], [-0.1, 0.2, 0.2], [0.0, -0.1, 0.0], [0.2, 0.1, 0.0], [0.3, 0.5, 0.3], [139.6, 1.1, -59.5], [0.2, 0.0, -0.1], [0.2, 0.1, -0.1], [-0.1, -0.1, 0.0], [0.0, -0.1, -0.1]]}

NC[C@H]1CCC=C[C@H]1C1CCC1

{"atoms": ["N", "C", "C", "C", "C", "C", "C", "C", "C", "C", "C", "C", "H", "H", "H", "H", "H", "H", "H", "H", "H", "H", "H", "H", "H", "H", "H", "H", "H", "H", "H"],
 "positions": [[-2.49, -1.729, 0.989], [-1.531, -0.636, 0.81], [-0.489, -1.004, -0.244], [-1.134, -1.441, -1.559], [-1.987, -0.324, -2.152], [-1.269, 0.994, -2.118], [-0.157, 1.196, -1.407], [0.486, 0.147, -0.536], [1.09, 0.776, 0.707], [1.92, -0.115, 1.659], [2.882, 1.077, 1.86], [2.339, 1.676, 0.546], [-3.175, -1.479, 1.689], [-2.01, -2.548, 1.342], [-1.017, -0.369, 1.739], [-2.084, 0.247, 0.488], [0.094, -1.843, 0.155], [-1.741, -2.332, -1.41], [-0.337, -1.692, -2.263], [-2.257, -0.566, -3.182], [-2.932, -0.246, -1.607], [-1.681, 1.808, -2.701], [0.329, 2.166, -1.442], [1.326, -0.285, -1.096], [0.329, 1.318, 1.274], [2.452, -0.999, 1.046], [1.429, -0.535, 2.535], [2.587, 1.679, 2.719], [3.947, 0.868, 1.924], [2.933, 1.353, -0.311], [2.194, 2.753, 0.493]],
 "forces": [[0.4, -0.5, 0.5], [0.0, -0.4, 0.1], [0.8, -0.5, 0.5], [-0.7, 0.5, -0.5], [0.3, 0.0, 0.0], [0.2, -0.7, 0.6], [-0.2, 0.5, -0.4], [-0.8, 0.4, -0.5], [1.6, -2.1, -0.9], [24.2, -38.0, -28.0], [1.0, -1.7, -0.6], [-0.2, 0.7, -0.7], [0.0, 0.1, -0.1], [-0.3, 0.4, -0.3], [0.1, -0.1, 0.1], [-0.3, 0.6, -0.2], [-0.2, 0.2, -0.1], [0.0, 0.0, 0.2], [0.3, -0.3, -0.1], [0.1, 0.0, 0.0], [0.0, 0.0, 0.0], [-0.1, 0.4, -0.2], [-0.2, -0.2, 0.1], [0.4, -0.2, 0.1], [-0.1, -0.3, 0.4], [-26.6, 43.7, 30.5], [0.9, -1.9, -1.0], [-0.3, -0.3, 0.1], [-0.2, 0.2, 0.0], [-0.1, -0.1, 0.3], [0.0, -0.4, 0.2]]}

C#CC/C=C\C(=O)CC(N)=O

{"atoms": ["C", "C", "C", "C", "C", "C", "O", "C", "C", "N", "O", "H", "H", "H", "H", "H", "H", "H", "H", "H"],
 "positions": [[-0.123, 3.642, -3.311], [-0.24, 2.735, -2.526], [-0.358, 1.642, -1.565], [0.894, 1.465, -0.749], [1.094, 0.552, 0.212], [0.09, -0.441, 0.636], [-1.021, -0.491, 0.128], [0.513, -1.355, 1.768], [-0.122, -2.734, 1.882], [-1.419, -2.83, 1.515], [0.52, -3.657, 2.347], [-0.027, 4.438, -4.007], [-0.593, 0.711, -2.083], [-1.207, 1.814, -0.902], [1.706, 2.147, -0.973], [2.048, 0.533, 0.722], [1.59, -1.503, 1.754], [0.304, -0.862, 2.622], [-1.813, -2.098, 0.946], [-1.822, -3.75, 1.511]],
 "forces": [[0.2, -0.1, 0.1], [0.1, 0.8, -0.7], [-0.4, -0.4, 0.0], [0.1, 0.6, -0.4], [0.3, 0.1, 0.6], [-0.5, -0.9, -2.2], [0.4, 0.2, 0.3], [17.0, -38.1, -66.4], [0.1, -1.0, -1.7], [0.7, -0.1, 0.3], [-0.1, -0.1, 0.3], [-0.2, -0.4, 0.4], [0.0, 0.2, 0.1], [0.1, 0.0, 0.0], [-0.1, -0.2, 0.1], [0.1, -0.1, -0.2], [0.0, -0.9, -1.5], [-17.4, 40.6, 70.9], [-0.2, 0.1, -0.2], [-0.1, 0.0, 0.2]]}

CC(=O)NC1=C[C@H](CO)C1

{"atoms": ["C", "C", "O", "N", "C", "C", "C", "C", "O", "C", "H", "H", "H", "H", "H", "H", "H", "H", "H", "H", "H"],
 "positions": [[1.6, -2.765, -1.985], [0.785, -1.533, -1.686], [0.474, -0.723, -2.534], [0.433, -1.37, -0.368], [-0.275, -0.279, 0.106], [-0.828, 0.82, -0.433], [-1.36, 1.296, 0.909], [-0.801, 2.607, 1.427], [0.615, 2.643, 1.412], [-0.718, 0.004, 1.517], [2.65, -2.482, -2.052], [1.495, -3.536, -1.224], [1.294, -3.157, -2.949], [0.727, -2.06, 0.299], [-0.886, 1.202, -1.439], [-2.448, 1.312, 0.986], [-1.255, 3.516, 0.779], [-1.094, 2.759, 2.465], [0.898, 2.334, 0.547], [0.082, 0.201, 2.23], [-1.431, -0.707, 1.933]],
 "forces": [[0.2, -0.2, 0.3], [-0.2, 0.4, -0.6], [0.2, -0.3, 0.2], [-0.3, 0.5, 0.3], [0.2, -0.4, 0.3], [-0.2, 0.3, -0.4], [-0.1, 2.0, -1.8], [-16.1, 38.8, -27.9], [-4.2, 0.6, -0.2], [1.1, 0.5, 0.1], [0.0, 0.1, 0.0], [0.0, 0.0, -0.1], [-0.1, -0.1, -0.3], [0.1, -0.3, 0.2], [0.0, 0.0, 0.2], [-0.3, 0.2, 0.1], [20.9, -43.6, 31.2], [-0.5, 2.0, -1.5], [0.0, -0.1, -0.4], [-0.2, -0.2, -0.1], [-0.4, -0.3, 0.3]]}